## Calculated heats of reaction (gas phase, 298.15 K, machine-learned potential, ±0.6 kcal/mol)

reaction,type,ΔH (kcal/mol),Gibbs energy of reaction (kcal/mol)
C#CCC=CC=CC + ClCl ⇌ C#CCC=CC=CCCl + Cl,chlorination of a saturated carbon,-27.5,-27.1